## Calculated geometry (gas phase, Å, at the energy minimum)

21
C8H10ClNO
C 0.9008 0.5199 -0.3640
H 1.3650 -0.8408 -3.4299
C -0.4811 0.2910 -0.2962
H 1.2200 0.9542 1.7177
H -1.0854 1.7297 1.1814
Cl 1.5182 2.9904 0.5803
C 0.8711 -0.5069 -2.5296
H 2.6422 0.2790 -1.5909
N -1.1646 -0.3026 -1.2781
C -1.2728 0.6875 0.9262
H 2.6915 0.9643 0.7212
O -0.9061 -0.0650 2.0701
H -1.0819 -1.1656 -3.1413
H -0.8604 -1.9188 1.1218
C 1.6327 1.2017 0.7465
H -2.3333 0.5561 0.6986
C -1.3201 -1.4139 1.9746
H -2.4066 -1.4794 1.8733
H -1.0111 -1.9042 2.8929
C -0.4943 -0.6873 -2.3687
C 1.5763 0.1106 -1.5057
SMILES: COCc1ncccc1CCl

26
C9H14NOP
H -3.2998 -0.7742 -2.7272
C -0.3754 -1.6828 -1.3087
C -2.3873 -0.7197 -2.1479
C 0.9962 -0.9442 1.8915
P 1.4503 -0.1740 0.2860
H 0.7281 3.1558 1.5242
C -0.2722 2.8770 1.8689
H 0.2293 -0.3380 2.3667
C -0.0891 -0.4777 -0.6710
H 2.7241 -1.3567 -1.4247
H -1.6277 2.5601 -0.4384
C 2.5383 -1.5067 -0.3619
C -1.0252 0.5613 -0.8281
C -1.5390 -1.8120 -2.0555
H 3.4928 -1.4319 0.1589
H 0.3044 -2.5199 -1.2327
H 0.6269 -1.9619 1.7587
N -2.1459 0.4472 -1.5451
H 1.8795 -0.9664 2.5302
H 2.1434 -2.5103 -0.2019
H -1.7798 -2.7369 -2.5592
O -0.7159 1.7071 1.2188
C -0.7991 1.8968 -0.1810
H -0.2407 2.6632 2.9337
H 0.1399 2.3334 -0.5442
H -0.9561 3.7115 1.6899
SMILES: COCc1ncccc1P(C)C